**Arch cut from germanium, Ge12H22, heated, 1.5 ps at each temperature, calculated**

temperature (K): 300, 700, 1100, 1600, 2200
bonds left from before heating: 100%, 100%, 100%, 100%, 100%
pieces: 1, 1, 1, 1, 1
outcome: holds its shape, holds its shape, holds its shape, holds its shape, bends but holds

Relaxed (Å):
Ge 8.46 0.05 2.96
Ge 8.56 -0.03 8.28
Ge 9.87 -1.35 1.62
Ge 9.96 -1.45 6.93
Ge 9.89 1.43 4.32
Ge 9.94 1.38 9.64
Ge 11.29 0.03 0.25
Ge 11.34 -0.02 5.57
Ge 11.27 2.86 2.96
Ge 11.36 2.76 8.27
Ge 12.67 1.45 1.62
Ge 12.77 1.36 6.93
H 7.57 0.90 2.06
H 7.57 -0.80 3.87
H 7.71 0.83 7.35
H 7.62 -0.86 9.15
H 9.04 -2.29 0.74
H 10.74 -2.20 2.54
H 9.12 -2.35 6.03
H 10.82 -2.33 7.83
H 9.06 2.26 5.31
H 9.08 2.25 10.56
H 10.82 0.50 10.52
H 12.15 -0.82 -0.67
H 10.40 0.92 -0.62
H 12.17 -0.85 4.58
H 12.11 3.76 3.86
H 10.41 3.74 2.06
H 12.19 3.70 9.15
H 10.49 3.61 7.35
H 13.52 0.58 2.55
H 13.61 2.27 0.75
H 13.66 0.51 7.83
H 13.67 2.20 6.02